Calculated positions (Å) and forces (eV/Å, ±0.009), distorted molecules. Atoms in the order of the SMILES, hydrogens last

CN(C)NC(=S)NC=O

Energy above the relaxed shape: 1.527 eV

18
positions, forces
C 0.764 -0.391 -1.963 1.461 -0.943 1.766
N -0.173 -0.006 -0.917 0.476 1.645 -0.560
C -1.472 0.160 -1.501 0.203 6.997 3.237
N -0.238 -0.885 0.110 0.845 0.727 2.060
C 0.059 -0.670 1.445 1.127 4.747 -4.083
S -0.090 -1.799 2.525 -0.211 -1.813 2.165
N 0.541 0.691 1.543 -0.292 -5.267 6.509
C 0.883 1.213 2.851 -2.376 -5.528 -3.154
O 1.173 2.304 2.951 2.100 6.777 1.140
H 0.467 -1.342 -2.394 -0.087 -0.212 -0.473
H 1.750 -0.556 -1.467 -0.622 0.158 -0.496
H 0.878 0.376 -2.698 -0.197 0.409 -0.398
H -1.377 0.996 -2.239 -0.246 -0.711 0.451
H -1.772 -0.642 -1.958 -2.151 -4.731 -2.424
H -2.184 0.565 -0.666 1.033 -1.082 -1.655
H -0.492 -1.781 -0.079 -0.979 -3.147 -0.683
H 0.509 1.225 0.783 -0.105 2.676 -3.665
H 0.764 0.510 3.657 0.021 -0.699 0.264

Bond to hydrogen, length, relaxed length, force on H away from its neighbour:
C1–H10 1.086 1.096 0.397
C1–H11 1.116 1.088 -0.793
C1–H12 1.068 1.087 0.546
C3–H13 1.119 1.087 -0.849
C3–H14 0.971 1.096 5.715
C3–H15 1.170 1.086 -2.185
N4–H16 0.950 1.012 3.365
N7–H17 0.929 1.011 4.538
C8–H18 1.076 1.094 0.652

C#CC[C@@H](C=C)OC/C=C\[Si](C)(C)C

Energy above the relaxed shape: 0.479 eV

34
positions, forces
C -3.516 3.339 1.145 -1.358 1.848 0.865
C -2.807 2.439 0.795 0.411 -0.637 -0.410
C -1.940 1.347 0.325 -0.528 1.663 -0.212
C -0.566 1.876 -0.015 0.796 -0.341 -0.815
C 0.175 2.444 1.155 -0.253 -0.381 0.246
C 0.571 3.709 1.223 0.498 0.020 0.832
O 0.138 0.739 -0.568 -1.225 -0.019 1.229
C 1.315 1.070 -1.185 -0.101 -0.582 -2.661
C 2.059 -0.176 -1.630 0.203 1.618 -0.247
C 1.815 -1.442 -1.337 -0.269 -1.102 0.498
Si 0.506 -2.294 -0.250 1.096 -0.763 -0.989
C -1.159 -2.253 -1.053 -0.651 1.732 1.302
C 1.077 -4.116 -0.234 0.120 1.622 -2.613
C 0.523 -1.708 1.489 0.470 -1.486 1.217
H -4.151 4.173 1.513 0.956 -1.293 -0.600
H -2.379 0.914 -0.559 -0.084 -0.319 -0.237
H -1.888 0.637 1.102 0.212 -1.137 0.780
H -0.640 2.628 -0.820 -0.073 -0.051 0.301
H 0.334 1.748 1.983 0.036 0.212 -0.169
H 0.401 4.376 0.412 -0.144 0.416 -0.516
H 1.089 4.122 2.096 -0.261 -0.298 -0.365
H 1.069 1.701 -2.094 0.372 -0.535 0.522
H 1.956 1.672 -0.606 0.875 0.773 1.117
H 2.915 0.077 -2.262 -0.144 -0.074 0.113
H 2.544 -2.135 -1.772 -0.222 0.067 0.070
H -1.478 -1.174 -1.121 0.203 -1.084 0.009
H -1.154 -2.657 -2.033 -0.036 -0.528 -0.870
H -1.873 -2.774 -0.400 0.028 0.030 -0.363
H 2.072 -4.183 0.146 0.610 -0.315 0.440
H 0.380 -4.697 0.274 -0.961 -1.188 1.124
H 1.085 -4.474 -1.308 0.079 0.309 1.063
H 1.545 -1.818 1.941 -0.840 0.245 -0.456
H -0.153 -2.343 2.112 0.398 0.414 -0.431
H 0.192 -0.708 1.555 -0.213 1.166 0.229

Bond to hydrogen, length, relaxed length, force on H away from its neighbour:
C1–H15 1.111 1.061 -1.716
C3–H16 1.078 1.089 0.357
C3–H17 1.054 1.091 1.352
C4–H18 1.104 1.096 -0.249
C5–H19 1.093 1.085 -0.258
C6–H20 1.064 1.083 0.677
C6–H21 1.096 1.080 -0.526
C8–H22 1.134 1.099 -0.797
C8–H23 1.053 1.097 1.589
C9–H24 1.094 1.087 -0.195
C10–H25 1.096 1.090 -0.218
C12–H26 1.127 1.087 -1.096
C12–H27 1.060 1.090 1.005
C12–H28 1.099 1.092 -0.248
C13–H29 1.067 1.091 0.745
C13–H30 1.040 1.091 1.857
C13–H31 1.132 1.090 -1.106
C14–H32 1.123 1.091 -0.972
C14–H33 1.117 1.092 -0.716
C14–H34 1.055 1.088 1.186

C=C[C@@H](O)O/C=C\CCl

Energy above the relaxed shape: 1.128 eV

18
positions, forces
C -2.940 -0.416 1.445 -3.803 2.477 1.257
C -1.758 0.047 1.254 3.025 -0.339 -0.135
C -0.655 -0.853 0.699 -1.277 -0.056 -0.346
O -1.184 -1.898 -0.104 4.513 -2.586 5.174
O 0.162 -0.031 -0.052 1.191 1.127 -0.685
C 1.381 -0.525 -0.498 -5.442 -4.307 3.789
C 2.240 0.132 -1.101 2.955 5.502 -3.341
C 2.052 1.602 -1.444 -0.947 -0.261 2.229
Cl 3.176 2.592 -0.432 0.177 -0.001 -0.115
H -3.748 0.231 1.863 0.996 -0.292 -0.051
H -3.378 -1.263 1.091 -0.317 -2.706 -0.953
H -1.474 0.995 1.670 0.268 0.273 -0.118
H -0.148 -1.318 1.537 0.381 -0.274 -0.081
H -1.709 -1.522 -0.681 -4.168 2.898 -4.626
H 1.468 -1.578 -0.284 0.269 -0.216 0.029
H 3.136 -0.294 -1.419 1.177 -0.748 -0.334
H 2.260 1.854 -2.443 0.273 0.130 -1.189
H 1.054 1.990 -1.134 0.730 -0.622 -0.505

Bond to hydrogen, length, relaxed length, force on H away from its neighbour:
C1–H10 1.116 1.080 -0.909
C1–H11 1.017 1.081 2.722
C2–H12 1.074 1.082 0.266
C3–H13 1.084 1.093 0.233
O4–H14 0.866 0.961 6.867
C6–H15 1.078 1.083 0.238
C7–H16 1.042 1.080 1.420
C8–H17 1.051 1.086 1.215
C8–H18 1.115 1.083 -1.010

COC(=O)CN(C)/C=C/S

Energy above the relaxed shape: 6.270 eV

21
positions, forces
C -2.189 0.792 -2.674 -8.297 -6.246 -6.908
O -1.531 1.359 -1.836 6.565 3.112 8.531
C -0.999 0.318 -0.850 2.593 28.237 2.484
O -1.036 -0.699 -0.919 -1.431 -24.464 -2.063
C -0.163 1.317 0.296 -5.136 4.403 -9.114
N 0.460 0.589 1.045 7.416 -11.917 10.833
C -0.354 -0.204 2.094 0.368 -0.666 -1.416
C 1.666 -0.223 0.686 -4.382 6.767 -1.825
C 2.155 -1.246 1.239 1.526 -4.587 1.399
S 3.725 -1.781 0.717 1.812 1.140 0.261
H -2.597 1.414 -3.403 -1.091 1.864 -0.980
H -1.717 0.116 -3.373 0.811 -1.140 0.208
H -3.142 0.226 -2.232 1.515 0.617 -0.919
H 0.572 1.960 -0.225 -1.115 0.194 -0.499
H -0.929 1.836 0.819 -0.662 1.051 -0.028
H -1.237 0.427 2.284 0.350 -0.693 0.341
H 0.255 -0.455 2.953 0.199 1.016 0.484
H -0.609 -1.309 1.826 -0.150 2.032 -0.574
H 2.169 0.303 -0.096 0.569 0.031 -0.493
H 1.743 -1.928 1.942 -0.752 0.182 0.664
H 3.521 -2.921 0.124 -0.710 -0.934 -0.385

Bond to hydrogen, length, relaxed length, force on H away from its neighbour:
C1–H11 1.042 1.084 2.226
C1–H12 1.081 1.086 0.933
C1–H13 1.193 1.087 -1.843
C5–H14 1.107 1.091 -0.393
C5–H15 1.063 1.091 0.977
C7–H16 1.102 1.087 -0.619
C7–H17 1.082 1.090 0.260
C7–H18 1.165 1.092 -1.762
C8–H19 1.068 1.084 0.644
C9–H20 1.063 1.079 0.614
S10–H21 1.301 1.341 1.105

CO[C@@H](O)Cc1ccc(C#N)cc1

Energy above the relaxed shape: 1.341 eV

24
positions, forces
C -3.392 0.272 -0.964 2.771 -2.589 -0.234
O -2.008 0.706 -0.764 -1.248 -0.268 1.302
C -1.770 0.844 0.635 0.404 0.853 0.025
O -1.885 -0.344 1.385 -0.036 0.418 -0.473
C -0.362 1.526 0.794 -2.599 1.521 0.386
C 0.640 0.637 0.342 4.085 -4.014 -1.107
C 1.009 0.385 -1.070 -0.071 -0.057 3.438
C 2.022 -0.516 -1.432 -2.537 1.046 5.449
C 2.636 -1.294 -0.435 -0.428 2.225 0.344
C 3.729 -2.093 -0.772 2.688 -3.371 -1.589
N 4.543 -2.870 -1.159 -1.889 2.142 1.117
C 2.350 -1.011 0.899 0.763 -2.782 1.184
C 1.331 -0.182 1.299 0.079 1.424 -2.320
H -3.455 0.109 -2.013 -0.348 0.182 -0.790
H -4.117 0.897 -0.588 -1.303 1.891 0.757
H -3.527 -0.717 -0.488 0.089 0.451 -0.110
H -2.522 1.524 1.062 0.066 -0.288 -0.086
H -1.146 -0.928 1.180 0.050 0.106 -0.124
H -0.339 2.394 0.131 -0.399 0.197 0.279
H -0.270 1.864 1.863 0.122 -0.489 -1.081
H 0.409 0.957 -1.711 -0.274 0.516 -1.454
H 2.261 -0.656 -2.360 1.296 -0.683 -5.283
H 2.864 -1.675 1.676 -0.616 1.270 -1.083
H 1.265 -0.022 2.328 -0.663 0.298 1.450

Bond to hydrogen, length, relaxed length, force on H away from its neighbour:
C1–H14 1.063 1.085 0.772
C1–H15 1.028 1.094 2.345
C1–H16 1.106 1.089 -0.462
C3–H17 1.100 1.094 -0.257
O4–H18 0.964 0.963 0.000
C5–H19 1.092 1.089 -0.021
C5–H20 1.125 1.088 -1.164
C7–H21 1.048 1.080 1.328
C8–H22 0.968 1.081 5.481
C12–H23 1.144 1.081 -1.749
C13–H24 1.043 1.081 1.518

C=C=CCl

Energy above the relaxed shape: 0.853 eV

7
positions, forces
C -1.019 1.043 -0.146 5.208 -1.147 5.033
C -0.155 -0.027 -0.009 -2.383 4.192 -0.343
C 0.730 -0.937 0.133 2.327 1.308 -2.290
Cl 2.320 -0.919 -0.769 -1.378 0.010 0.773
H -0.972 1.879 0.699 -0.350 -1.832 -2.331
H -1.762 0.817 -0.764 -3.285 0.157 -2.565
H 0.563 -1.782 0.652 -0.140 -2.687 1.724

Bond to hydrogen, length, relaxed length, force on H away from its neighbour:
C1–H5 1.190 1.081 -2.957
C1–H6 0.992 1.081 4.021
C3–H7 1.006 1.078 3.171